A distorted molecule, calculated positions (Å) and forces (eV/Å, ±0.009). Atoms in the order of the SMILES, hydrogens last

**C=C/C=C(/COC)C(=O)[S@@](C)=O**

Energy above the relaxed shape: 0.955 eV

Positions:
C1 -0.080 -4.304 -0.837
C2 -0.476 -3.038 -0.660
C3 0.479 -1.984 -0.377
C4 0.228 -0.672 -0.191
C5 1.329 0.321 0.020
O6 0.938 1.172 1.080
C7 1.740 2.337 1.122
C8 -1.158 -0.152 -0.201
O9 -2.130 -0.720 0.230
S10 -1.537 1.452 -1.078
C11 -2.105 2.267 0.424
O12 -0.319 2.160 -1.541
H13 -0.791 -5.089 -1.047
H14 0.964 -4.580 -0.772
H15 -1.524 -2.781 -0.714
H16 1.520 -2.292 -0.347
H17 2.256 -0.206 0.269
H18 1.485 0.915 -0.883
H19 1.644 2.899 0.190
H20 3.106 2.006 1.343
H21 1.385 2.941 1.953
H22 -2.908 1.673 0.853
H23 -1.262 2.355 1.104
H24 -2.470 3.244 0.117

Forces:
C1 0.007 -0.034 -0.005
C2 -0.033 0.045 0.002
C3 0.025 -0.015 0.008
C4 -0.005 0.030 -0.001
C5 -0.053 -0.074 -0.110
O6 0.544 0.439 0.088
C7 2.946 -1.207 0.543
C8 -0.020 -0.021 0.009
O9 0.004 0.013 -0.010
S10 -0.021 -0.013 0.006
C11 -0.004 0.000 -0.011
O12 0.020 0.010 0.009
H13 0.004 0.000 -0.002
H14 -0.001 0.001 0.004
H15 0.015 -0.008 0.001
H16 -0.005 0.003 -0.002
H17 0.019 0.041 0.043
H18 0.009 0.002 0.005
H19 0.337 -0.140 0.000
H20 -4.064 1.033 -0.678
H21 0.278 -0.114 0.094
H22 0.004 0.003 -0.002
H23 -0.006 0.003 0.003
H24 0.000 0.001 0.006